Bond strengths (calculated, isolated molecules, 298.15 K, ±1.8 kJ/mol)

N#CCCBr

| bond | radicals formed | bond dissociation enthalpy (kJ/mol) |
| --- | --- | --- |
| C-C | [C]#N + [CH2]CBr | 488.4 |
| C-C | [CH2]C#N + [CH2]Br | 340.8 |
| C-Br | [CH2]CC#N + [Br] (bromine atom) | 293.6 |
| C-H | N#C[CH]CBr + [H] (hydrogen atom) | 387.2 |
| C-H | N#CC[CH]Br + [H] (hydrogen atom) | 417.6 |

NC1CCN(C2CC2)C1

| bond | radicals formed | bond dissociation enthalpy (kJ/mol) |
| --- | --- | --- |
| C-N | [NH2] (amino radical) + [CH]1CCN(C2CC2)C1 | 355.2 |
| C-N | NC1CC[N]C1 + [CH]1CC1 | 370.9 |
| N-H | [NH]C1CCN(C2CC2)C1 + [H] (hydrogen atom) | 417.6 |
| C-H | N[C]1CCN(C2CC2)C1 + [H] (hydrogen atom) | 384.4 |
| C-H | NC1[CH]CN(C2CC2)C1 + [H] (hydrogen atom) | 412.3 |
| C-H | NC1C[CH]N(C2CC2)C1 + [H] (hydrogen atom) | 382.6 |
| C-H | NC1CCN([C]2CC2)C1 + [H] (hydrogen atom) | 418.1 |
| C-H | NC1CCN(C2[CH]C2)C1 + [H] (hydrogen atom) | 457.8 |
| C-H | NC1[CH]N(C2CC2)CC1 + [H] (hydrogen atom) | 382.1 |